Enthalpies of isomers (computed, isolated molecules, 298.15 K):

**C7H7F2NO3 (±1 kJ/mol)**

isomer	enthalpy above the lowest of these (kJ/mol)
O=C1NC(=O)[C@@H](C(F)F)[C@H]1[C@@H]1CO1	18.7
O=C1NC(=O)[C@@H](C(F)F)[C@@H]1[C@@H]1CO1	0.0
O=C1NC(=O)[C@@H](C(F)F)[C@@H]1[C@H]1CO1	2.8
O=C1NC(=O)[C@@H](C(F)F)[C@H]1[C@H]1CO1	17.4

**C11H19F2N (±1 kJ/mol)**

isomer	enthalpy above the lowest of these (kJ/mol)
FC(F)[C@@H]1NCCCC[C@H]2CCC[C@H]21	4.3
FC(F)[C@@H]1NCCCC[C@@H]2CCC[C@H]21	0.0
FC(F)[C@@H]1NCCCC[C@@H]2CCC[C@@H]21	6.1
FC(F)[C@@H]1NCCCC[C@H]2CCC[C@@H]21	1.0

**C2ClFN2S (±1.4 kJ/mol)**

isomer	enthalpy above the lowest of these (kJ/mol)
Fc1nsnc1Cl	6.8
Fc1nnsc1Cl	105.0
Fc1nc(Cl)ns1	0.0
Fc1snnc1Cl	121.9

**C11H11NOS (±1 kJ/mol)**

isomer	enthalpy above the lowest of these (kJ/mol)
C/N=C(/Cc1cccs1)c1ccco1	0.0
C/N=C(\Cc1cccs1)c1ccco1	0.3

**C15H20 (±3 kJ/mol)**

isomer	enthalpy above the lowest of these (kJ/mol)
CC(C)(C)CC=C=CCc1ccccc1	83.6
c1ccc([C@@H]2CCCC[C@H]2C2CC2)cc1	0.0
c1ccc(CC[C@@]23CCCC[C@@H]2C3)cc1	6.9

**C9H14ClN5O3S (±3 kJ/mol)**

isomer	enthalpy above the lowest of these (kJ/mol)
CN(C)C1([C@@](Cl)(/C=N/O)Cc2nnsn2)COOC1	452.5
N[C@@]12CCC[C@@H]1NC[C@]2(Cl)S(=O)(=O)Nc1ncno1	0.0

**C9H9ClN2O2 (±1 kJ/mol)**

isomer	enthalpy above the lowest of these (kJ/mol)
NC(=O)C/C(=N\O)c1ccc(Cl)cc1	0.0
NC(=O)C/C(=N/O)c1ccc(Cl)cc1	15.5

**C6H8O3S (±0.8 kJ/mol)**

isomer	enthalpy above the lowest of these (kJ/mol)
O=C[C@@H](S)/C=C/CC(=O)O	0.0
O=C[C@@H](S)/C=C\CC(=O)O	3.9